## Conformers (computed, gas phase, atoms numbered as in the SMILES, hydrogens last, ±0.1 kcal/mol)

### CC(=O)NCSCBr

| conformer | shape | relative energy (kcal/mol) |
| --- | --- | --- |
| 1 | C1-C2-N4-C5 175°; C2-N4-C5-S6 -97°; N4-C5-S6-C7 60°; C5-S6-C7-Br8 -89° | 0.00 |
| 2 | C1-C2-N4-C5 -174°; C2-N4-C5-S6 97°; N4-C5-S6-C7 -61°; C5-S6-C7-Br8 89° | 0.08 |
| 3 | C1-C2-N4-C5 -178°; C2-N4-C5-S6 87°; N4-C5-S6-C7 -89°; C5-S6-C7-Br8 -73° | 0.87 |
| 4 | C1-C2-N4-C5 175°; C2-N4-C5-S6 -95°; N4-C5-S6-C7 73°; C5-S6-C7-Br8 178° | 2.74 |

### NC[C@@H]1C[C@@H]2C[C@@H](C[C@H](C(N)=O)c3cnccn3)O[C@H]2[C@H](Br)NN1

| conformer | shape | relative energy (kcal/mol) |
| --- | --- | --- |
| 1 | H25-N1-C2-C3 68°; N1-C2-C3-C4 -172°; C6-C7-C8-C9 53°; C7-C8-C9-C10 -168°; C8-C9-C10-N11 166° | 0.00 |
| 2 | H25-N1-C2-C3 -90°; N1-C2-C3-C4 65°; C6-C7-C8-C9 178°; C7-C8-C9-C10 66°; C8-C9-C10-N11 -113°; hydrogen bond N11-H···N18 1.92 Å | 0.56 |
| 3 | H25-N1-C2-C3 62°; N1-C2-C3-C4 -58°; C6-C7-C8-C9 53°; C7-C8-C9-C10 -168°; C8-C9-C10-N11 166° | 1.63 |
| 4 | H25-N1-C2-C3 66°; N1-C2-C3-C4 71°; C6-C7-C8-C9 172°; C7-C8-C9-C10 -176°; C8-C9-C10-N11 164° | 2.05 |
| 5 | H25-N1-C2-C3 -73°; N1-C2-C3-C4 -58°; C6-C7-C8-C9 170°; C7-C8-C9-C10 -175°; C8-C9-C10-N11 -171° | 2.29 |

### NC[C@@H]1C[C@@H]2C[C@H](C[C@@H](C(N)=O)c3cnccn3)O[C@@H]2[C@@H](Br)NN1

| conformer | shape | relative energy (kcal/mol) |
| --- | --- | --- |
| 1 | H25-N1-C2-C3 168°; N1-C2-C3-C4 -65°; C6-C7-C8-C9 -167°; C7-C8-C9-C10 176°; C8-C9-C10-N11 88°; hydrogen bond N11-H···N18 2.07 Å | 0.00 |
| 2 | H25-N1-C2-C3 -56°; N1-C2-C3-C4 -60°; C6-C7-C8-C9 -166°; C7-C8-C9-C10 178°; C8-C9-C10-N11 82°; hydrogen bond N11-H···N18 2.08 Å | 0.99 |
| 3 | H25-N1-C2-C3 -63°; N1-C2-C3-C4 63°; C6-C7-C8-C9 -171°; C7-C8-C9-C10 175°; C8-C9-C10-N11 171° | 1.24 |
| 4 | H25-N1-C2-C3 160°; N1-C2-C3-C4 60°; C6-C7-C8-C9 60°; C7-C8-C9-C10 51°; C8-C9-C10-N11 72°; hydrogen bond N11-H···N18 2.11 Å; hydrogen bond N23-H···N1 2.23 Å | 1.41 |
| 5 | H25-N1-C2-C3 160°; N1-C2-C3-C4 61°; C6-C7-C8-C9 -97°; C7-C8-C9-C10 64°; C8-C9-C10-N11 -140°; hydrogen bond N23-H···N1 2.21 Å | 2.06 |

### NC[C@@H]1C[C@H]2C[C@@H](C[C@@H](C(N)=O)c3cnccn3)O[C@@H]2[C@H](Br)NN1

| conformer | shape | relative energy (kcal/mol) |
| --- | --- | --- |
| 1 | H25-N1-C2-C3 -57°; N1-C2-C3-C4 -169°; C6-C7-C8-C9 -177°; C7-C8-C9-C10 164°; C8-C9-C10-N11 77°; hydrogen bond N11-H···N18 2.08 Å | 0.00 |
| 2 | H25-N1-C2-C3 67°; N1-C2-C3-C4 -172°; C6-C7-C8-C9 -179°; C7-C8-C9-C10 163°; C8-C9-C10-N11 77°; hydrogen bond N11-H···N18 2.08 Å | 0.14 |
| 3 | H25-N1-C2-C3 -57°; N1-C2-C3-C4 -169°; C6-C7-C8-C9 48°; C7-C8-C9-C10 51°; C8-C9-C10-N11 79°; hydrogen bond N11-H···N18 2.16 Å | 0.30 |
| 4 | H25-N1-C2-C3 -170°; N1-C2-C3-C4 -57°; C6-C7-C8-C9 -177°; C7-C8-C9-C10 165°; C8-C9-C10-N11 78°; hydrogen bond N11-H···N18 2.07 Å | 1.75 |
| 5 | H25-N1-C2-C3 68°; N1-C2-C3-C4 -172°; C6-C7-C8-C9 -65°; C7-C8-C9-C10 -55°; C8-C9-C10-N11 -101° | 4.71 |

### CC(=O)[C@@H]1CC[C@H](NS(=O)(=O)[C@@H]2CCCCN2)C1

| conformer | shape | relative energy (kcal/mol) |
| --- | --- | --- |
| 1 | C1-C2-C4-C5 -85°; C6-C7-N8-S9 82°; C7-N8-S9-O10 -148°; N8-S9-C12-C13 -176°; S9 on C12 axial | 0.00 |
| 2 | C1-C2-C4-C5 -167°; C6-C7-N8-S9 110°; C7-N8-S9-O10 173°; N8-S9-C12-C13 -167°; S9 on C12 equatorial | 0.67 |
| 3 | C1-C2-C4-C5 -65°; C6-C7-N8-S9 163°; C7-N8-S9-O10 -38°; N8-S9-C12-C13 -176°; S9 on C12 equatorial | 0.98 |
| 4 | C1-C2-C4-C5 63°; C6-C7-N8-S9 75°; C7-N8-S9-O10 0°; N8-S9-C12-C13 -167°; S9 on C12 equatorial | 3.66 |

### CC(=O)[C@@H]1CC[C@H](NS(=O)(=O)[C@H]2CCCCN2)C1

| conformer | shape | relative energy (kcal/mol) |
| --- | --- | --- |
| 1 | C1-C2-C4-C5 -86°; C6-C7-N8-S9 75°; C7-N8-S9-O10 -146°; N8-S9-C12-C13 72°; S9 on C12 axial; hydrogen bond N8-H···O3 2.16 Å | 0.00 |
| 2 | C1-C2-C4-C5 172°; C6-C7-N8-S9 156°; C7-N8-S9-O10 42°; N8-S9-C12-C13 173°; S9 on C12 equatorial | 0.73 |
| 3 | C1-C2-C4-C5 -91°; C6-C7-N8-S9 161°; C7-N8-S9-O10 15°; N8-S9-C12-C13 -178°; S9 on C12 equatorial; hydrogen bond N8-H···O3 2.20 Å | 1.54 |
| 4 | C1-C2-C4-C5 -167°; C6-C7-N8-S9 165°; C7-N8-S9-O10 16°; N8-S9-C12-C13 176°; S9 on C12 axial | 1.61 |
| 5 | C1-C2-C4-C5 -169°; C6-C7-N8-S9 84°; C7-N8-S9-O10 -149°; N8-S9-C12-C13 73°; S9 on C12 equatorial | 3.55 |